**Conformers of CC#CCC(=N)OC(C)=O (calculated, gas phase, atoms numbered as in the SMILES, hydrogens last, ±0.004 eV)**

conformer	shape	ΔE (eV)
1	C3-C4-C5-N6 1°; C4-C5-O7-C8 78°; C5-O7-C8-C9 177°	0.000
2	C3-C4-C5-N6 140°; C4-C5-O7-C8 -50°; C5-O7-C8-C9 166°	0.008
3	C3-C4-C5-N6 139°; C4-C5-O7-C8 -50°; C5-O7-C8-C9 167°	0.009
4	C3-C4-C5-N6 120°; C4-C5-O7-C8 177°; C5-O7-C8-C9 -178°; hydrogen bond N6-H···O10 2.01 Å	0.010